# Enthalpies of isomers (calculated, gas phase, 298.15 K)

## C2H4N2O4S (±1.7 kJ/mol)

isomer: enthalpy above the lowest of these (kJ/mol)
O=C(O)[C@@H](NS)[N+](=O)[O-]: 0.0
CSN(C(=O)O)[N+](=O)[O-]: 48.6
O=[N+]([O-])CSC[N+](=O)[O-]: 272.9

## C15H16OS (±3 kJ/mol)

Cc1ccc(C[C@@H](CC=O)c2cccs2)cc1: 0.0
Cc1ccc(CSCOc2ccccc2)cc1: 6.1
COc1ccc(CSCc2ccccc2)cc1: 11.2
COc1ccc([C@@H](SC)c2ccccc2)cc1: 18.1
Cc1ccc([C@@H](c2ccccc2)[S@@](C)=O)cc1: 24.8
COc1ccc([C@@H]2CC[C@H]2c2cccs2)cc1: 94.9
C=C[C@@H](S/C=C\C#CC)c1ccc(OC)cc1: 279.4
C#CC[C@@H](C=C)S/C=C/c1ccc(OC)cc1: 297.0

## C16H15FO (±1.2 kJ/mol)

O[C@@H](/C=C/Cc1ccccc1)c1ccc(F)cc1: 0.0
O[C@@H](/C=C\Cc1ccccc1)c1ccc(F)cc1: 6.3

## C12H20N2O3 (±1.1 kJ/mol)

O=C(C[C@@H]1CCCCCN1)[C@H]1C[C@H]([N+](=O)[O-])C1: 0.0
O=C(C[C@@H]1CCCCCN1)[C@H]1C[C@@H]([N+](=O)[O-])C1: 4.6

## C13H17N3Si (±1.1 kJ/mol)

C[Si](C)(C)c1cnc(/C=C/c2ccncc2)[nH]1: 0.0
C[Si](C)(C)c1cnc(/C=C\c2ccncc2)[nH]1: 6.7

## C6H9ClO (±0.8 kJ/mol)

CCC(=O)/C=C/CCl: 0.0
CCC(=O)/C=C\CCl: 5.0

## C16H24N3O3P (±1.4 kJ/mol)

C[P@@](CC(=O)O[C@@]12CCC[C@@H]1CCCNCO2)c1ccncn1: 0.0
C[P@@](CC(=O)O[C@]12CCC[C@H]1CCCNCO2)c1ccncn1: 0.1
C[P@@](CC(=O)O[C@@]12CCC[C@H]1CCCNCO2)c1ccncn1: 8.8
C[P@@](CC(=O)O[C@]12CCC[C@@H]1CCCNCO2)c1ccncn1: 11.4

## C9H15NS (±0.9 kJ/mol)

C1CN[C@@H]2C[C@H]3CCS[C@]32C1: 0.0
C1CN[C@@H]2C[C@@H]3CCS[C@@]32C1: 22.6
C1CN[C@@H]2C[C@@H]3CCS[C@]32C1: 81.7
C1CN[C@@H]2C[C@H]3CCS[C@@]32C1: 245.0